## Electron affinities of radicals (computed, isolated molecules, 298.15 K, machine-learned potential, ±2 kJ/mol)

radical: anion; electron affinity (kJ/mol)
CC(=O)ONC(=O)N[CH]C#N: CC(=O)ONC(=O)N[CH-]C#N; 162
[O]Cc1ccc2cccc(Cl)c2c1: [O-]Cc1ccc2cccc(Cl)c2c1; 227
[CH2]C(=O)ONC(=O)NCC#N: [CH2-]C(=O)ONC(=O)NCC#N; 282
CC(=O)O[N]C(=O)NCC#N: CC(=O)O[N-]C(=O)NCC#N; 309
CC(=O)ONC(=O)[N]CC#N: CC(=O)ONC(=O)[N-]CC#N; 358